Enthalpies of isomers (calculated, isolated molecules, 298.15 K)

C8H8O4 (±0.01 eV):

isomer: ΔH relative to the lowest isomer listed (eV)
- C#C[C@H]1C[C@H](OC(C)=O)OC1=O: 0.000
- C#C[C@H]1C[C@@H](OC(C)=O)OC1=O: 0.047

C7H8N2O (±0.02 eV):

- Cc1cncc(C(N)=O)c1: 0.000
- Cc1ccncc1C(N)=O: 0.014
- Cc1cnccc1C(N)=O: 0.061
- CC(=O)c1cnccc1N: 0.225
- CC(=O)c1ccncc1N: 0.419
- CC(=O)c1cncc(N)c1: 0.538
- NCc1ccncc1C=O: 1.026
- NCc1cncc(C=O)c1: 1.051
- NCc1cnccc1C=O: 1.118
- C=Cc1cc(C(C)=O)[nH]n1: 1.384
- C=Cc1cc(C(C)=O)n[nH]1: 1.439
- O=Cc1cc(C2CC2)n[nH]1: 2.035

C8H11BO3 (±0.02 eV):

- OC[C@H](B(O)O)c1ccccc1: 0.000
- C#CC[C@H]1CC[C@H](B(O)O)C1=O: 1.420

C9H15NO2 (±0.01 eV):

- C=C(CO/C=C/C(C)=O)N(C)C: 0.000
- C=C(CO/C=C\C(C)=O)N(C)C: 0.050

C11H24N4O2 (±0.012 eV):

- COCN1[C@H]2[C@H](O)[C@@H](C)[C@H](N)N[C@@H]2CC[C@H]1N: 0.000
- COCN1[C@H]2[C@@H](O)[C@H](C)[C@@H](N)N[C@H]2CC[C@@H]1N: 0.015
- COCN1[C@H]2[C@H](O)[C@@H](C)[C@@H](N)N[C@@H]2CC[C@H]1N: 0.058
- COCN1[C@H]2[C@@H](O)[C@H](C)[C@H](N)N[C@@H]2CC[C@@H]1N: 0.246

C6H9NO2 (±0.008 eV):

- CC(=O)N[C@H]1C[C@H]1C=O: 0.000
- CC(=O)N[C@H]1C[C@@H]1C=O: 0.036

C3H6OS (±0.007 eV):

- CS/C=C\O: 0.000
- CS/C=C/O: 0.159

C13H25N3O4S2 (±0.014 eV):

- NC[C@]1(C[C@H]2CCS[C@@H]2/C=N/O)[C@@H](O)CCC[C@H]1S(N)(=O)=O: 0.000
- NC[C@]1(C[C@H]2CCS[C@@H]2/C=N\O)[C@@H](S(N)(=O)=O)CCC[C@H]1O: 0.099
- NC[C@]1(C[C@H]2CCS[C@H]2/C=N\O)[C@@H](S(N)(=O)=O)CCC[C@H]1O: 0.138
- NC[C@]1(C[C@H]2CCS[C@@H]2/C=N/O)[C@@H](S(N)(=O)=O)CCC[C@H]1O: 0.146